Calculated bond strengths (isolated molecules, 298.15 K, from a machine-learned potential, ±2 kJ/mol)

**CCc1cccc(S(=O)(=O)NCNC(C)=O)c1**

bond  radicals formed                                            bond dissociation enthalpy (kJ/mol)
N-S   CCc1cccc([S](=O)=O)c1 + CC(=O)NC[NH]                       325
C-C   methyl radical, [CH3] + [CH2]c1cccc(S(=O)(=O)NCNC(C)=O)c1  327
C-S   CCc1c[c]ccc1 + CC(=O)NCN[S](=O)=O                          363
C-H   C[CH]c1cccc(S(=O)(=O)NCNC(C)=O)c1 + hydrogen atom, [H]     364
C-N   CCc1cccc(S([NH])(=O)=O)c1 + [CH2]NC(C)=O                   370
C-C   CCc1cccc(S(=O)(=O)NCN[C]=O)c1 + methyl radical, [CH3]      382
C-H   CCc1cccc(S(=O)(=O)N[CH]NC(C)=O)c1 + hydrogen atom, [H]     394
C-N   [CH2]NS(=O)(=O)c1cccc(CC)c1 + CC([NH])=O                   403
C-H   [CH2]C(=O)NCNS(=O)(=O)c1cccc(CC)c1 + hydrogen atom, [H]    413
C-N   CCc1cccc(S(=O)(=O)NC[NH])c1 + acetyl radical, C[C]=O       423
C-H   [CH2]Cc1cccc(S(=O)(=O)NCNC(C)=O)c1 + hydrogen atom, [H]    426
C-C   ethyl radical, [CH2]C + CC(=O)NCNS(=O)(=O)c1c[c]ccc1       432
N-H   CCc1cccc(S(=O)(=O)[N]CNC(C)=O)c1 + hydrogen atom, [H]      446
N-H   CCc1cccc(S(=O)(=O)NC[N]C(C)=O)c1 + hydrogen atom, [H]      456
C-H   CCc1[c]ccc(S(=O)(=O)NCNC(C)=O)c1 + hydrogen atom, [H]      472
C-H   CCc1c[c]cc(S(=O)(=O)NCNC(C)=O)c1 + hydrogen atom, [H]      472
C-H   CCc1[c]c(S(=O)(=O)NCNC(C)=O)ccc1 + hydrogen atom, [H]      474
C-H   CCc1cc[c]c(S(=O)(=O)NCNC(C)=O)c1 + hydrogen atom, [H]      480

**CC(=O)c1cc([N+](=O)[O-])nc(S(C)(=O)=O)n1**

bond  radicals formed                                                    bond dissociation enthalpy (kJ/mol)
C-N   CC(=O)c1c[c]nc(S(C)(=O)=O)n1 + O=[N+][O-]                          264
C-S   CC(=O)c1cc([N+](=O)[O-])n[c]n1 + C[S](=O)=O                        311
C-S   CC(=O)c1cc([N+](=O)[O-])nc([S](=O)=O)n1 + methyl radical, [CH3]    318
C-C   methyl radical, [CH3] + CS(=O)(=O)c1nc([C]=O)cc([N+](=O)[O-])n1    382
C-C   acetyl radical, C[C]=O + CS(=O)(=O)c1n[c]cc([N+](=O)[O-])n1        394
C-H   [CH2]C(=O)c1cc([N+](=O)[O-])nc(S(C)(=O)=O)n1 + hydrogen atom, [H]  398
C-H   [CH2]S(=O)(=O)c1nc(C(C)=O)cc([N+](=O)[O-])n1 + hydrogen atom, [H]  440
C-H   CC(=O)c1[c]c([N+](=O)[O-])nc(S(C)(=O)=O)n1 + hydrogen atom, [H]    500

**COc1ccnc(C)n1**

bond  radicals formed                         bond dissociation enthalpy (kJ/mol)
C-O   methyl radical, [CH3] + Cc1nccc([O])n1  334
C-H   [CH2]c1nccc(OC)n1 + hydrogen atom, [H]  387
C-H   [CH2]Oc1ccnc(C)n1 + hydrogen atom, [H]  414
C-C   COc1ccn[c]n1 + methyl radical, [CH3]    428
C-O   methoxy radical, C[O] + Cc1n[c]ccn1     441
C-H   COc1c[c]nc(C)n1 + hydrogen atom, [H]    450
C-H   COc1[c]cnc(C)n1 + hydrogen atom, [H]    486

**C=CC(OCC=Cc1ccncc1)C(C)(C)C**

bond  radicals formed                                       bond dissociation enthalpy (kJ/mol)
C-O   C=CC([O])C(C)(C)C + [CH2]C=Cc1ccncc1                  284
C-C   C=C[CH]OCC=Cc1ccncc1 + tert-butyl radical, C[C](C)C   294
C-O   C=C[CH]C(C)(C)C + [O]CC=Cc1ccncc1                     309
C-H   C=CC(O[CH]C=Cc1ccncc1)C(C)(C)C + hydrogen atom, [H]   317
C-H   C=C[C](OCC=Cc1ccncc1)C(C)(C)C + hydrogen atom, [H]    354
C-C   C=CC(OCC=Cc1ccncc1)[C](C)C + methyl radical, [CH3]    367
C-C   vinyl radical, [CH]=C + CC(C)(C)[CH]OCC=Cc1ccncc1     406
C-C   [CH2]OC(C=C)C(C)(C)C + [CH]=Cc1ccncc1                 411
C-H   [CH2]C(C)(C)C(C=C)OCC=Cc1ccncc1 + hydrogen atom, [H]  427
C-H   C=CC(OCC=[C]c1ccncc1)C(C)(C)C + hydrogen atom, [H]    435
C-H   C=CC(OCC=Cc1c[c]ncc1)C(C)(C)C + hydrogen atom, [H]    449
C-H   C=[C]C(OCC=Cc1ccncc1)C(C)(C)C + hydrogen atom, [H]    453
C-H   C=CC(OC[C]=Cc1ccncc1)C(C)(C)C + hydrogen atom, [H]    458
C-H   [CH]=CC(OCC=Cc1ccncc1)C(C)(C)C + hydrogen atom, [H]   465
C-H   C=CC(OCC=Cc1[c]cncc1)C(C)(C)C + hydrogen atom, [H]    472
C-C   [CH]=CCOC(C=C)C(C)(C)C + [c]1ccncc1                   489

**CC#CCCC(Cl)c1cccs1**

bond  radicals formed                              bond dissociation enthalpy (kJ/mol)
C-Cl  CC#CCC[CH]c1cccs1 + chlorine atom, [Cl]      294
C-C   [CH2]CC#CC + Cl[CH]c1cccs1                   321
C-C   [CH2]C#CC + [CH2]C(Cl)c1cccs1                333
C-H   CC#CCC[C](Cl)c1cccs1 + hydrogen atom, [H]    349
C-H   CC#C[CH]CC(Cl)c1cccs1 + hydrogen atom, [H]   374
C-H   [CH2]C#CCCC(Cl)c1cccs1 + hydrogen atom, [H]  380
C-H   CC#CC[CH]C(Cl)c1cccs1 + hydrogen atom, [H]   420
C-C   CC#CCC[CH]Cl + [c]1cccs1                     443
C-H   CC#CCCC(Cl)c1c[c]cs1 + hydrogen atom, [H]    483
C-H   CC#CCCC(Cl)c1[c]ccs1 + hydrogen atom, [H]    485
C-H   CC#CCCC(Cl)c1cc[c]s1 + hydrogen atom, [H]    492
C-C   [C]#CC + [CH2]CC(Cl)c1cccs1                  524
C-C   methyl radical, [CH3] + [C]#CCCC(Cl)c1cccs1  525

**C1=CC(C2CCC2)CCC1**

bond  radicals formed                            bond dissociation enthalpy (kJ/mol)
C-C   [CH]1C=CCCC1 + [CH]1CCC1                   313
C-H   C1=C[C](C2CCC2)CCC1 + hydrogen atom, [H]   344
C-H   [CH]1C=CC(C2CCC2)CC1 + hydrogen atom, [H]  351
C-H   [CH]1CC=CC(C2CCC2)C1 + hydrogen atom, [H]  413
C-H   [CH]1CCC=CC1C1CCC1 + hydrogen atom, [H]    415
C-H   C1=CC([C]2CCC2)CCC1 + hydrogen atom, [H]   415
C-H   [CH]1CC(C2C=CCCC2)C1 + hydrogen atom, [H]  418
C-H   [CH]1CCC1C1C=CCCC1 + hydrogen atom, [H]    420
C-H   [C]1=CC(C2CCC2)CCC1 + hydrogen atom, [H]   456
C-H   [C]1=CCCCC1C1CCC1 + hydrogen atom, [H]     458

**CC(F)c1cccs1**

bond  radicals formed                        bond dissociation enthalpy (kJ/mol)
C-C   methyl radical, [CH3] + F[CH]c1cccs1   330
C-H   C[C](F)c1cccs1 + hydrogen atom, [H]    355
C-F   C[CH]c1cccs1 + fluorine atom, [F]      412
C-H   [CH2]C(F)c1cccs1 + hydrogen atom, [H]  434
C-C   C[CH]F + [c]1cccs1                     450
C-H   CC(F)c1[c]ccs1 + hydrogen atom, [H]    484
C-H   CC(F)c1c[c]cs1 + hydrogen atom, [H]    484
C-H   CC(F)c1cc[c]s1 + hydrogen atom, [H]    492

**OCC(O)(O)CF**

bond  radicals formed                          bond dissociation enthalpy (kJ/mol)
C-C   [CH2]O + O[C](O)CF                       364
C-C   OC[C](O)O + [CH2]F                       379
C-H   O[CH]C(O)(O)CF + hydrogen atom, [H]      397
C-O   hydroxyl radical, [OH] + [CH2]C(O)(O)CF  406
C-O   OC[C](O)CF + hydroxyl radical, [OH]      419
C-H   OCC(O)(O)[CH]F + hydrogen atom, [H]      421
O-H   [O]CC(O)(O)CF + hydrogen atom, [H]       448
O-H   [O]C(O)(CO)CF + hydrogen atom, [H]       453
C-F   [CH2]C(O)(O)CO + fluorine atom, [F]      467